## Calculated bond lengths and angles (isolated molecules, atoms numbered as in the SMILES, hydrogens last)

### O=C(Nc1ccccc1)Nc1nnns1

bond	length (Å)
O1=C2	1.217
C2-N3	1.365
N3-C4	1.418
C4:C5	1.393
C5:C6	1.389
C6:C7	1.391
C7:C8	1.390
C8:C9	1.390
C2-N10	1.380
N10-C11	1.368
C11:N12	1.310
N12:N13	1.358
N13:N14	1.275
N14:S15	1.686
C9:C4	1.394
S15:C11	1.702

angle	value (degrees)
O1-C2-N3	122.9
O1-C2-N10	121.4
N3-C2-N10	115.7
C2-N3-C4	127.0
N3-C4-C5	119.6
N3-C4-C9	120.3
C5-C4-C9	120.1
C4-C5-C6	119.8
C5-C6-C7	120.2
C6-C7-C8	119.8
C7-C8-C9	120.3
C8-C9-C4	119.8
C2-N10-C11	121.5
N10-C11-N12	120.7

### N#CC[C@@H](Cl)CCC1CCC1

bond	length (Å)
N1#C2	1.156
C2-C3	1.463
C3-C4	1.528
C4-Cl5	1.794
C4-C6	1.516
C6-C7	1.521
C7-C8	1.512
C8-C9	1.547
C9-C10	1.544
C10-C11	1.544
C11-C8	1.544

angle	value (degrees)
N1-C2-C3	178.3
C2-C3-C4	110.9
C3-C4-Cl5	106.9
C3-C4-C6	113.0
Cl5-C4-C6	110.6
C4-C6-C7	114.1
C6-C7-C8	111.7
C7-C8-C9	118.9
C7-C8-C11	119.0
C9-C8-C11	88.1
C8-C9-C10	88.2
C9-C10-C11	88.2
C10-C11-C8	88.3

### CS[C@@H]1C[C@H](C=O)OC1=O

bond	length (Å)
C1-S2	1.802
S2-C3	1.815
C3-C4	1.522
C4-C5	1.531
C5-C6	1.520
C6=O7	1.204
C5-O8	1.431
O8-C9	1.361
C9=O10	1.195
C9-C3	1.516

angle	value (degrees)
C1-S2-C3	100.8
S2-C3-C4	108.8
S2-C3-C9	108.2
C4-C3-C9	102.9
C3-C4-C5	101.8
C4-C5-C6	113.2
C4-C5-O8	106.0
C6-C5-O8	109.7
C5-C6-O7	121.6
C5-O8-C9	110.5
O8-C9-O10	122.4
O8-C9-C3	109.4
O10-C9-C3	128.2

### COCOC(=O)Cc1ccco1

bond	length (Å)
C1-O2	1.420
O2-C3	1.378
C3-O4	1.432
O4-C5	1.352
C5=O6	1.199
C5-C7	1.514
C7-C8	1.485
C8:C9	1.356
C9:C10	1.433
C10:C11	1.354
C11:O12	1.361
O12:C8	1.363

angle	value (degrees)
C1-O2-C3	112.9
O2-C3-O4	111.3
C3-O4-C5	116.0
O4-C5-O6	124.6
O4-C5-C7	110.2
O6-C5-C7	125.1
C5-C7-C8	111.7
C7-C8-C9	133.9
C7-C8-O12	115.9
C9-C8-O12	110.2
C8-C9-C10	106.3
C9-C10-C11	106.0
C10-C11-O12	110.6
C11-O12-C8	106.9

### O=C(O)c1cccc(S(=O)(=O)NC[N+](=O)[O-])c1

bond	length (Å)
O1=C2	1.204
C2-O3	1.345
C2-C4	1.486
C4:C5	1.393
C5:C6	1.389
C6:C7	1.389
C7:C8	1.392
C8-S9	1.760
S9=O10	1.422
S9=O11	1.424
S9-N12	1.652
N12-C13	1.415
C13-N14	1.526
N14=O15	1.217
N14-O16	1.218
C8:C17	1.389
C17:C4	1.393

angle	value (degrees)
O1-C2-O3	123.0
O1-C2-C4	124.3
O3-C2-C4	112.6
C2-C4-C5	118.1
C2-C4-C17	121.6
C5-C4-C17	120.3
C4-C5-C6	120.3
C5-C6-C7	120.0
C6-C7-C8	119.1
C7-C8-S9	119.3
C7-C8-C17	121.6
S9-C8-C17	119.1
C8-S9-O10	108.5
C8-S9-O11	107.6

### COC(=O)c1ccc2nc(C=O)[nH]c2c1

bond	length (Å)
C1-O2	1.432
O2-C3	1.341
C3=O4	1.207
C3-C5	1.487
C5:C6	1.413
C6:C7	1.380
C7:C8	1.399
C8:N9	1.379
N9:C10	1.313
C10-C11	1.467
C11=O12	1.211
C10:N13	1.363
N13:C14	1.372
C14:C15	1.390
C15:C5	1.387
C14:C8	1.410

angle	value (degrees)
C1-O2-C3	114.3
O2-C3-O4	123.3
O2-C3-C5	112.5
O4-C3-C5	124.2
C3-C5-C6	121.5
C3-C5-C15	116.7
C6-C5-C15	121.8
C5-C6-C7	121.3
C6-C7-C8	117.8
C7-C8-N9	129.5
C7-C8-C14	120.1
N9-C8-C14	110.4
C8-N9-C10	104.2
N9-C10-C11	124.8